Electron affinities of radicals, computed (isolated molecules, 298.15 K, from a machine-learned potential, ±0.5 kcal/mol):

| radical | anion | electron affinity (kcal/mol) |
| --- | --- | --- |
| CC(C[NH])CCCN | CC(C[NH-])CCCN | 25.1 |
| CC(CN)CCC[NH] | CC(CN)CCC[NH-] | 26.2 |
| N[C](S)C(=O)NCO | N[C-](S)C(=O)NCO | 35.2 |
| [CH2]C(=O)NC=C(C)C | [CH2-]C(=O)NC=C(C)C | 40.6 |
| CC(=O)[N]C=C(C)C | CC(=O)[N-]C=C(C)C | 51.0 |
| CC(C)(C)C([O])CCF | CC(C)(C)C([O-])CCF | 53.9 |
| COCOC(=O)NC[O] | COCOC(=O)NC[O-] | 57.3 |
| NC(S)C(=O)NC[O] | NC(S)C(=O)NC[O-] | 62.4 |
| NC([S])C(=O)NCO | NC([S-])C(=O)NCO | 66.4 |
| N=C([S])CC1CO1 | N=C([S-])CC1CO1 | 68.9 |
| COCOC(=O)[N]CO | COCOC(=O)[N-]CO | 72.2 |
| NC(S)C(=O)[N]CO | NC(S)C(=O)[N-]CO | 79.5 |